# Computed bond lengths and angles (gas phase, atoms numbered as in the SMILES, hydrogens last)

## N#C[C@@H](N)C(=O)OCF

{"bond": "N1#C2", "length_angstrom": 1.157}
{"bond": "C2-C3", "length_angstrom": 1.481}
{"bond": "C3-N4", "length_angstrom": 1.445}
{"bond": "C3-C5", "length_angstrom": 1.524}
{"bond": "C5=O6", "length_angstrom": 1.194}
{"bond": "C5-O7", "length_angstrom": 1.350}
{"bond": "O7-C8", "length_angstrom": 1.408}
{"bond": "C8-F9", "length_angstrom": 1.359}
{"bond": "C3-H10", "length_angstrom": 1.090}
{"bond": "N4-H11", "length_angstrom": 1.012}
{"bond": "N4-H12", "length_angstrom": 1.010}
{"bond": "C8-H13", "length_angstrom": 1.086}
{"bond": "C8-H14", "length_angstrom": 1.084}

{"angle": "N1-C2-C3", "value_degrees": 177.1}
{"angle": "C2-C3-N4", "value_degrees": 114.7}
{"angle": "C2-C3-C5", "value_degrees": 107.8}
{"angle": "N4-C3-C5", "value_degrees": 108.8}
{"angle": "C3-C5-O6", "value_degrees": 124.2}
{"angle": "C3-C5-O7", "value_degrees": 110.3}
{"angle": "O6-C5-O7", "value_degrees": 125.5}
{"angle": "C5-O7-C8", "value_degrees": 115.4}
{"angle": "O7-C8-F9", "value_degrees": 109.0}

## COCCCCc1cccs1

{"bond": "C1-O2", "length_angstrom": 1.406}
{"bond": "O2-C3", "length_angstrom": 1.411}
{"bond": "C3-C4", "length_angstrom": 1.512}
{"bond": "C4-C5", "length_angstrom": 1.521}
{"bond": "C5-C6", "length_angstrom": 1.530}
{"bond": "C6-C7", "length_angstrom": 1.497}
{"bond": "C7:C8", "length_angstrom": 1.367}
{"bond": "C8:C9", "length_angstrom": 1.424}
{"bond": "C9:C10", "length_angstrom": 1.364}
{"bond": "C10:S11", "length_angstrom": 1.714}
{"bond": "S11:C7", "length_angstrom": 1.723}
{"bond": "C1-H12", "length_angstrom": 1.095}
{"bond": "C1-H13", "length_angstrom": 1.086}
{"bond": "C1-H14", "length_angstrom": 1.095}
{"bond": "C3-H15", "length_angstrom": 1.097}
{"bond": "C3-H16", "length_angstrom": 1.099}
{"bond": "C4-H17", "length_angstrom": 1.094}
{"bond": "C4-H18", "length_angstrom": 1.091}
{"bond": "C5-H19", "length_angstrom": 1.093}
{"bond": "C5-H20", "length_angstrom": 1.091}
{"bond": "C6-H21", "length_angstrom": 1.092}
{"bond": "C6-H22", "length_angstrom": 1.092}
{"bond": "C8-H23", "length_angstrom": 1.080}
{"bond": "C9-H24", "length_angstrom": 1.079}
{"bond": "C10-H25", "length_angstrom": 1.077}

{"angle": "C1-O2-C3", "value_degrees": 111.5}
{"angle": "O2-C3-C4", "value_degrees": 108.9}
{"angle": "C3-C4-C5", "value_degrees": 112.6}
{"angle": "C4-C5-C6", "value_degrees": 112.8}
{"angle": "C5-C6-C7", "value_degrees": 113.4}
{"angle": "C6-C7-C8", "value_degrees": 128.4}
{"angle": "C6-C7-S11", "value_degrees": 121.1}
{"angle": "C8-C7-S11", "value_degrees": 110.4}
{"angle": "C7-C8-C9", "value_degrees": 113.3}
{"angle": "C8-C9-C10", "value_degrees": 112.3}
{"angle": "C9-C10-S11", "value_degrees": 111.5}
{"angle": "C10-S11-C7", "value_degrees": 92.5}